# Calculated bonds broken and formed (gas phase, 298.15 K, bond dissociation enthalpies in kcal/mol, ±0.5 kcal/mol)

COC(=O)C1CCCC1CO + hydrogen, [H][H] -> O=C(O)C1CCCC1CO + methane, C; broken O-C in COC(=O)C1CCCC1CO 88.3, H-H in hydrogen, [H][H] 104.1; formed O-H in O=C(O)C1CCCC1CO 110.1, C-H in methane, C 104.7; ΔH 192.4 - 214.8 = -22.4 kcal/mol